**Tautomers, calculated (isolated molecules, 298.15 K, ±1.7 kJ/mol)**

tautomer A: tautomer B | ΔH (A to B) (kJ/mol) | ΔG (A to B) (kJ/mol)
CSC=C(O)NCCO: CSCC(=O)NCCO | -85.4 | -84.6
CSCC(O)=NCCO: CSCC(=O)NCCO | -56.2 | -55.6
N=C(O)N1CCN(C(=O)O)CC1: NC(=O)N1CCN(C(=O)O)CC1 | -62.5 | -62.4